Geometry (computed, gas phase, Å, at the energy minimum):

CN(Cc1nnn[nH]1)C(=O)N(C)[C@H]1NCN[C@H]2N[C@H](P(C)C)S[C@@H]21, C12H24N9OPS

48
CN(Cc1nnn[nH]1)C(=O)N(C)[C@H]1NCN[C@H]2N[C@H](P(C)C)S[C@@H]21 C12H24N9OPS
H 5.61 -0.13 2.89
C 0.57 -0.47 -3.27
H 3.86 1.28 -1.69
O -1.94 1.19 -0.44
N 1.60 0.53 -2.98
H 5.53 -1.83 0.56
C 2.05 0.33 -1.62
H 3.75 -1.70 0.63
C -4.76 1.24 0.63
H 1.22 1.47 -3.06
N 2.98 1.34 -1.18
C -2.38 -0.71 2.55
H 0.53 -1.67 -0.90
P 4.89 0.48 0.67
H -2.29 -0.06 3.42
C 0.92 0.40 -0.61
C -0.04 -0.74 -0.94
H -1.04 -2.91 0.68
N -1.11 -0.90 0.02
C -1.92 0.18 0.28
N -5.87 1.45 -1.24
H 4.64 -1.37 -0.89
N -6.03 1.01 0.90
H 1.06 -1.44 -3.32
H -4.09 1.07 2.59
H -1.71 -2.65 -0.94
N -4.66 1.51 -0.68
C 4.66 -1.28 0.20
C 4.72 0.35 2.49
H 3.23 2.21 0.72
C -3.64 1.20 1.61
H -2.67 -2.24 0.48
N -2.72 0.09 1.38
S 1.77 0.32 0.98
C 3.22 1.22 0.27
H -1.42 -1.20 2.39
H 0.14 -0.26 -4.25
H -1.10 0.25 -2.33
N -6.69 1.16 -0.29
H -3.14 -1.46 2.75
N -0.53 -0.59 -2.31
H 0.40 1.35 -0.71
H -3.81 1.68 -1.20
C -1.66 -2.26 0.07
H 3.85 -0.24 2.78
H -3.10 2.15 1.59
H 4.65 1.34 2.92
H 2.47 -0.69 -1.58

Rotational constants (GHz): 0.442, 0.102, 0.093

C[C@H]1OCN[C@H]2CCN[C@@H]12, C7H14N2O

24
C[C@H]1OCN[C@H]2CCN[C@@H]12 C7H14N2O
C 1.26 -0.18 2.44
H 1.03 -0.72 3.36
C -1.75 -1.12 0.62
H -0.29 2.61 -1.42
C 0.45 -0.74 1.30
H -1.48 -2.18 0.48
H -0.04 -1.51 -1.49
C 0.74 -0.07 -0.04
O -0.93 -0.60 1.64
H 0.80 0.25 -2.87
H -0.22 1.59 0.52
H 2.32 -0.28 2.23
N 0.64 1.39 0.01
C 0.44 1.81 -1.39
H -2.29 -0.59 -1.27
C -0.24 -0.49 -1.14
H -2.78 -1.05 0.97
H 1.38 2.21 -1.78
N -1.59 -0.34 -0.59
C 0.00 0.57 -2.20
H -0.89 0.75 -2.80
H 1.04 0.87 2.59
H 0.66 -1.81 1.18
H 1.75 -0.35 -0.35

Rotational constants (GHz): 2.083, 1.340, 0.962